Conformers (computed, isolated molecules, atoms numbered as in the SMILES, hydrogens last, machine-learned potential, ±0.4 kJ/mol):

CC(=O)OCSC(C)=O

| conformer | shape | ΔE (kJ/mol) |
| --- | --- | --- |
| 1 | C1-C2-O4-C5 178°; C2-O4-C5-S6 -74°; O4-C5-S6-C7 -96°; C5-S6-C7-C8 -177° | 0.00 |
| 2 | C1-C2-O4-C5 177°; C2-O4-C5-S6 177°; O4-C5-S6-C7 83°; C5-S6-C7-C8 -176° | 5.96 |
| 3 | C1-C2-O4-C5 -176°; C2-O4-C5-S6 178°; O4-C5-S6-C7 -83°; C5-S6-C7-C8 176° | 6.00 |
| 4 | C1-C2-O4-C5 -177°; C2-O4-C5-S6 175°; O4-C5-S6-C7 -83°; C5-S6-C7-C8 180° | 6.32 |
| 5 | C1-C2-O4-C5 179°; C2-O4-C5-S6 -175°; O4-C5-S6-C7 85°; C5-S6-C7-C8 178° | 6.35 |

17
CC(=O)OCSC(C)=O conformer 1, 0.00 kJ/mol
C -0.281 2.377 -2.304
C -0.142 0.915 -2.021
O -0.754 0.028 -2.555
O 0.767 0.697 -1.042
C 0.922 -0.667 -0.670
S -0.458 -1.286 0.303
C 0.223 -1.058 1.940
C -0.700 -1.554 3.020
O 1.313 -0.590 2.150
H 0.697 2.846 -2.374
H -0.814 2.842 -1.476
H -0.842 2.516 -3.221
H 1.807 -0.706 -0.044
H 1.005 -1.292 -1.552
H -0.451 -1.061 3.955
H -1.742 -1.381 2.760
H -0.550 -2.627 3.131

17
CC(=O)OCSC(C)=O conformer 2, 5.96 kJ/mol
C 2.507 -0.517 -2.015
C 1.947 -1.040 -0.729
O 2.164 -2.123 -0.251
O 1.128 -0.132 -0.152
C 0.497 -0.601 1.041
S -0.484 0.719 1.732
C -1.955 0.510 0.735
C -2.992 1.567 0.995
O -2.077 -0.375 -0.070
H 2.816 0.519 -1.902
H 1.729 -0.554 -2.775
H 3.341 -1.138 -2.321
H 1.245 -0.888 1.777
H -0.150 -1.444 0.813
H -3.971 1.176 0.735
H -2.973 1.898 2.031
H -2.772 2.423 0.358

17
CC(=O)OCSC(C)=O conformer 3, 6.00 kJ/mol
C 0.440 -2.063 2.458
C 1.218 -1.394 1.367
O 2.242 -1.795 0.880
O 0.612 -0.253 0.972
C 1.261 0.394 -0.124
S 0.317 1.836 -0.582
C -0.905 1.034 -1.617
C -1.954 1.983 -2.125
O -0.881 -0.144 -1.855
H -0.479 -2.468 2.039
H 0.167 -1.340 3.222
H 1.034 -2.864 2.883
H 2.257 0.719 0.165
H 1.315 -0.281 -0.974
H -2.481 1.519 -2.953
H -1.508 2.926 -2.436
H -2.656 2.191 -1.319

17
CC(=O)OCSC(C)=O conformer 4, 6.32 kJ/mol
C -2.357 1.964 1.058
C -1.984 0.514 1.031
O -2.745 -0.416 1.079
O -0.643 0.366 0.943
C -0.219 -0.995 0.846
S 1.545 -1.031 0.582
C 1.552 -0.771 -1.191
C 2.938 -0.738 -1.771
O 0.542 -0.645 -1.831
H -2.044 2.434 0.128
H -1.839 2.463 1.873
H -3.430 2.057 1.180
H -0.430 -1.523 1.773
H -0.717 -1.482 0.013
H 3.441 -1.684 -1.575
H 2.871 -0.565 -2.840
H 3.518 0.053 -1.297

CC[C@H](CC=O)C[Si](C)(C)C

| conformer | shape | ΔE (kJ/mol) |
| --- | --- | --- |
| 1 | C1-C2-C3-C4 -70°; C2-C3-C4-C5 167°; C3-C4-C5-O6 -6°; C2-C3-C7-Si8 -88°; C3-C7-Si8-C9 56° | 0.00 |
| 2 | C1-C2-C3-C4 66°; C2-C3-C4-C5 161°; C3-C4-C5-O6 -6°; C2-C3-C7-Si8 -62°; C3-C7-Si8-C9 82° | 0.04 |
| 3 | C1-C2-C3-C4 63°; C2-C3-C4-C5 57°; C3-C4-C5-O6 -123°; C2-C3-C7-Si8 -59°; C3-C7-Si8-C9 -159° | 1.98 |
| 4 | C1-C2-C3-C4 65°; C2-C3-C4-C5 167°; C3-C4-C5-O6 123°; C2-C3-C7-Si8 -59°; C3-C7-Si8-C9 82° | 2.18 |
| 5 | C1-C2-C3-C4 -64°; C2-C3-C4-C5 171°; C3-C4-C5-O6 123°; C2-C3-C7-Si8 -71°; C3-C7-Si8-C9 -161° | 3.05 |